Calculated enthalpies of isomers (gas phase, 298.15 K, from a machine-learned potential, ±0.8 kJ/mol):

**C6H8N2O**

| isomer | ΔH relative to the lowest isomer listed (kJ/mol) |
| --- | --- |
| CC#C[C@@H]1N[C@H]1C(N)=O | 0.0 |
| CC#C[C@@H]1N[C@@H]1C(N)=O | 5.8 |

**C6H9F3O**

| isomer | ΔH relative to the lowest isomer listed (kJ/mol) |
| --- | --- |
| CCC/C(O)=C/C(F)(F)F | 0.0 |
| CCC/C(O)=C\C(F)(F)F | 8.8 |